Computed geometry and vibrations (gas phase, Å, at the energy minimum)

C=C(/C=C\c1ccc(F)cc1)OC(F)(F)F, C11H8F4O

24
C11H8F4O
C -2.114 0.682 -1.139
H -2.128 -1.046 2.316
C 0.125 0.318 1.887
C -3.215 -0.718 0.503
C -1.025 0.812 -0.288
H 3.864 1.121 0.890
C -1.003 0.174 0.955
H -2.141 1.170 -2.102
F 0.774 -1.489 -2.387
F 1.802 0.402 -2.372
C -2.120 -0.568 1.345
C 3.385 0.521 0.133
C 1.725 -0.796 -1.790
F -4.239 -0.225 -1.550
H 3.922 0.315 -0.776
C -3.185 -0.091 -0.729
O 1.406 -0.717 -0.485
F 2.886 -1.416 -2.004
H -0.156 0.449 2.926
H 2.109 0.551 2.460
C 2.147 0.084 0.376
C 1.445 0.340 1.632
H -0.188 1.426 -0.589
H -4.077 -1.301 0.789

Harmonic vibrations (cm^-1): 23, 28, 40, 81, 100, 147, 184, 197, 246, 336, 374, 393, 417, 425, 438, 466, 488, 512, 577, 611, 622, 639, 691, 716, 721, 731, 780, 798, 832, 844, 854, 868, 872, 949, 965, 984, 987, 1020, 1034, 1114, 1177, 1191, 1209, 1246, 1252, 1269, 1297, 1319, 1330, 1346, 1415, 1440, 1471, 1551, 1632, 1649, 1660, 1703, 3150, 3184, 3185, 3190, 3193, 3217, 3218, 3289
Zero-point energy: 442 kJ/mol
Entropy at 298.15 K (vibrations below 60 cm^-1 counted as 60): 492.1 J/(mol K)
Rotational constants (GHz): 0.864, 0.357, 0.282

COc1ccc([C@@H]2CC[C@H](OC(C)=O)CC2)cc1, C15H20O3

38
C15H20O3
H 0.095 1.177 -1.162
C -1.188 2.856 0.690
O -3.823 3.293 0.797
C 0.744 0.614 0.811
C 0.722 1.591 -0.369
C 2.511 -1.188 0.961
H -0.265 -1.218 -0.955
H -1.532 3.830 1.034
H 1.727 1.696 -0.780
H 0.127 3.625 -0.815
C 0.180 2.956 0.044
C 2.317 -5.240 -1.546
H 1.330 -5.523 -1.177
H -3.817 2.530 -2.249
C -1.198 1.860 1.838
C -3.396 2.704 -0.164
H -5.248 2.536 -1.184
O -2.096 2.417 -0.352
H -0.571 2.270 2.634
C 2.386 -3.216 -0.328
C -0.659 0.498 1.413
H 2.214 -4.756 -2.519
H 1.400 1.036 1.581
H 3.036 -0.575 1.683
H 0.855 3.415 0.772
H -2.208 1.778 2.237
C -4.228 2.191 -1.302
C 1.310 -0.726 0.416
C 3.047 -2.413 0.599
H 0.654 -3.379 -1.605
H 3.977 -2.766 1.023
C 1.187 -2.779 -0.885
O 2.985 -4.402 -0.625
H -4.205 1.102 -1.301
C 0.666 -1.542 -0.508
H -0.640 -0.180 2.267
H 2.934 -6.126 -1.648
H -1.330 0.056 0.672

Harmonic vibrations (cm^-1): 26, 31, 44, 54, 71, 94, 107, 125, 191, 195, 202, 227, 273, 283, 315, 347, 382, 412, 423, 441, 452, 488, 500, 549, 565, 608, 637, 646, 677, 740, 779, 787, 824, 827, 842, 856, 887, 920, 930, 948, 954, 974, 979, 1022, 1032, 1044, 1060, 1072, 1085, 1092, 1100, 1119, 1141, 1183, 1190, 1197, 1212, 1215, 1220, 1253, 1285, 1289, 1300, 1316, 1329, 1336, 1356, 1371, 1377, 1383, 1392, 1399, 1406, 1419, 1457, 1479, 1480, 1481, 1487, 1488, 1492, 1502, 1506, 1518, 1555, 1628, 1664, 1793, 3000, 3019, 3032, 3036, 3038, 3040, 3064, 3083, 3086, 3086, 3092, 3096, 3101, 3140, 3156, 3170, 3172, 3180, 3205, 3217
Zero-point energy: 857 kJ/mol
Entropy at 298.15 K (vibrations below 60 cm^-1 counted as 60): 561.7 J/(mol K)
Rotational constants (GHz): 0.994, 0.167, 0.153

COc1ccc([C@@H]2CC[C@@H](OC(C)=O)CC2)cc1, C15H20O3

38
C15H20O3
C 0.211 -1.774 1.499
O -1.387 3.743 -1.131
C 1.203 -2.441 -0.565
C 0.227 -0.120 -0.425
H 1.375 -6.443 0.261
O 1.370 -5.173 1.900
C 1.139 -3.985 1.277
C 1.982 -6.188 1.131
H -1.783 -0.041 0.339
H -1.000 6.194 -1.974
H -1.854 6.930 -0.595
H -2.700 1.500 -1.382
H -1.182 1.444 -2.270
H -1.659 -0.775 -1.248
H 0.906 2.470 -1.223
C -1.282 0.042 -0.631
C -1.621 1.385 -1.271
H -1.564 2.550 0.539
C -1.071 2.520 -0.434
C 0.769 1.051 0.399
H 1.850 0.954 0.515
H 1.489 -2.227 -1.587
H 0.789 3.216 0.373
H 0.342 1.015 1.405
C 1.495 -3.699 -0.035
H -2.714 5.882 -1.752
H -0.294 -1.039 2.113
H 0.701 -0.078 -1.412
C -1.447 4.857 -0.380
C 0.495 -3.012 2.045
O -1.261 4.878 0.810
H 2.979 -5.889 0.801
H 1.996 -4.430 -0.651
C -1.777 6.052 -1.226
H 2.061 -7.051 1.783
H 0.227 -3.250 3.064
C 0.561 -1.460 0.180
C 0.428 2.393 -0.243

Harmonic vibrations (cm^-1): 24, 33, 44, 59, 71, 87, 104, 121, 182, 191, 208, 228, 266, 273, 316, 347, 362, 402, 425, 451, 469, 470, 475, 537, 552, 598, 612, 648, 667, 740, 773, 801, 816, 823, 843, 865, 912, 915, 926, 944, 976, 983, 994, 1024, 1031, 1046, 1072, 1075, 1081, 1086, 1119, 1126, 1150, 1182, 1183, 1196, 1213, 1230, 1244, 1261, 1285, 1287, 1290, 1317, 1327, 1336, 1340, 1354, 1362, 1376, 1399, 1403, 1407, 1421, 1455, 1480, 1481, 1487, 1488, 1494, 1498, 1506, 1510, 1518, 1555, 1628, 1665, 1794, 3004, 3020, 3023, 3029, 3033, 3035, 3064, 3066, 3081, 3085, 3087, 3092, 3103, 3141, 3157, 3169, 3176, 3181, 3204, 3218
Zero-point energy: 857 kJ/mol
Entropy at 298.15 K (vibrations below 60 cm^-1 counted as 60): 563.5 J/(mol K)
Rotational constants (GHz): 1.825, 0.132, 0.130